Effects of one substituent (calculated, gas phase, 298.15 K, ±0.5 kcal/mol)

Bond dissociation enthalpy:

substituent: molecule | product | bond dissociation enthalpy (kcal/mol)
- 2-hydroxyethyl: CC(=O)CCNC(=O)CCCO | CC(=O)C[CH]NC(=O)CCCO + [H] | 92.7
- methylthio: CSCC(=O)NCCC(C)=O | CSCC(=O)N[CH]CC(C)=O + [H] | 93.6
- H: CC(=O)CCNC(C)=O | CC(=O)C[CH]NC(C)=O + [H] | 93.8
- chloro: CC(=O)CCNC(=O)CCl | CC(=O)C[CH]NC(=O)CCl + [H] | 94.1
- cyclobutyl: CC(=O)CCNC(=O)CC1CCC1 | CC(=O)C[CH]NC(=O)CC1CCC1 + [H] | 95.0
- 2-furyl: CC(=O)CCNC(=O)Cc1ccco1 | CC(=O)C[CH]NC(=O)Cc1ccco1 + [H] | 96.7

- carbamoyl: CS(=O)(=O)c1ccc(C(N)=O)s1 | CS(=O)(=O)c1c[c]c(C(N)=O)s1 + [H] | 114.8
- hydroxymethyl: CS(=O)(=O)c1ccc(CO)s1 | CS(=O)(=O)c1c[c]c(CO)s1 + [H] | 115.8
- dimethylamino: CN(C)c1ccc(S(C)(=O)=O)s1 | CN(C)c1[c]cc(S(C)(=O)=O)s1 + [H] | 115.9
- acetamido: CC(=O)Nc1ccc(S(C)(=O)=O)s1 | CC(=O)Nc1[c]cc(S(C)(=O)=O)s1 + [H] | 116.4
- methylthio: CSc1ccc(S(C)(=O)=O)s1 | CSc1[c]cc(S(C)(=O)=O)s1 + [H] | 116.4
- acetoxy: CC(=O)Oc1ccc(S(C)(=O)=O)s1 | CC(=O)Oc1[c]cc(S(C)(=O)=O)s1 + [H] | 116.6
- methoxycarbonyl: COC(=O)c1ccc(S(C)(=O)=O)s1 | COC(=O)c1[c]cc(S(C)(=O)=O)s1 + [H] | 117.3
- fluoro: CS(=O)(=O)c1ccc(F)s1 | CS(=O)(=O)c1c[c]c(F)s1 + [H] | 118.2

Oxime formation with NO:

substituent: molecule | product | reaction enthalpy (kcal/mol)
- hydroxy: CC(=O)OCC(=O)C(O)O | CC(=O)OCC(=NO)C(O)O + O | -12.0
- methoxycarbonyl: COC(=O)C(O)C(=O)COC(C)=O | COC(=O)C(O)C(COC(C)=O)=NO + O | -10.9
- carbamoyl: CC(=O)OCC(=O)C(O)C(N)=O | CC(=O)OCC(=NO)C(O)C(N)=O + O | -10.5
- H: CC(=O)OCC(=O)CO | CC(=O)OCC(CO)=NO + O | -9.0
- ethyl: CCC(O)C(=O)COC(C)=O | CCC(O)C(COC(C)=O)=NO + O | -8.4
- hydroxymethyl: CC(=O)OCC(=O)C(O)CO | CC(=O)OCC(=NO)C(O)CO + O | -6.4